Electron affinities of radicals, computed (gas phase, 298.15 K, machine-learned potential, ±0.5 kcal/mol)

radical: anion; electron affinity (kcal/mol)
- CC(C)C=C[C](C=O)CC#N: CC(C)C=C[C-](C=O)CC#N; 54.2
- CC(C)C=CC([CH]C#N)C=O: CC(C)C=CC(C=O)[CH-]C#N; 45.7
- CC([NH])CCc1ccccc1: CC([NH-])CCc1ccccc1; 26.0